Conformers, computed (isolated molecules, atoms numbered as in the SMILES, hydrogens last, from a machine-learned potential, ±0.4 kJ/mol):

C=C[C@@H](N)C(=O)NCC=O

conformer	shape	relative energy (kJ/mol)
1	C1-C2-C3-N4 11°; C2-C3-N4-H15 41°; C2-C3-C5-O6 41°; C3-C5-N7-C8 -179°; C5-N7-C8-C9 -174°	0.0
2	C1-C2-C3-N4 129°; C2-C3-N4-H15 -53°; C2-C3-C5-O6 90°; C3-C5-N7-C8 -167°; C5-N7-C8-C9 82°; hydrogen bond N7-H···N4 2.16 Å	3.7
3	C1-C2-C3-N4 110°; C2-C3-N4-H15 48°; C2-C3-C5-O6 34°; C3-C5-N7-C8 -179°; C5-N7-C8-C9 -173°	5.7
4	C1-C2-C3-N4 123°; C2-C3-N4-H15 -48°; C2-C3-C5-O6 81°; C3-C5-N7-C8 166°; C5-N7-C8-C9 -95°	5.7
5	C1-C2-C3-N4 -6°; C2-C3-N4-H15 -165°; C2-C3-C5-O6 75°; C3-C5-N7-C8 174°; C5-N7-C8-C9 -83°	5.9

C=C[C@@H](N)C(=O)NCCC(C)=O

conformer	shape	relative energy (kJ/mol)
1	C1-C2-C3-N4 -6°; C2-C3-N4-H17 -55°; C2-C3-C5-O6 86°; C3-C5-N7-C8 -163°; C5-N7-C8-C9 89°; hydrogen bond N7-H···N4 2.16 Å	0.0
2	C1-C2-C3-N4 131°; C2-C3-N4-H17 -170°; C2-C3-C5-O6 84°; C3-C5-N7-C8 172°; C5-N7-C8-C9 -76°	1.1
3	C1-C2-C3-N4 132°; C2-C3-N4-H17 -171°; C2-C3-C5-O6 82°; C3-C5-N7-C8 172°; C5-N7-C8-C9 -78°	1.1
4	C1-C2-C3-N4 -7°; C2-C3-N4-H17 -166°; C2-C3-C5-O6 74°; C3-C5-N7-C8 175°; C5-N7-C8-C9 -72°	5.8
5	C1-C2-C3-N4 130°; C2-C3-N4-H17 -175°; C2-C3-C5-O6 89°; C3-C5-N7-C8 -164°; C5-N7-C8-C9 67°; hydrogen bond N7-H···N4 2.14 Å	7.3

C=C[C@@H](N)C(=O)NCCCl

conformer	shape	relative energy (kJ/mol)
1	C1-C2-C3-N4 -8°; C2-C3-N4-H15 -167°; C2-C3-C5-O6 74°; C3-C5-N7-C8 171°; C5-N7-C8-C9 -79°	0.0
2	C1-C2-C3-N4 130°; C2-C3-N4-H15 -167°; C2-C3-C5-O6 85°; C3-C5-N7-C8 -176°; C5-N7-C8-C9 74°	1.3
3	C1-C2-C3-N4 129°; C2-C3-N4-H15 -168°; C2-C3-C5-O6 81°; C3-C5-N7-C8 170°; C5-N7-C8-C9 -76°	1.6
4	C1-C2-C3-N4 11°; C2-C3-N4-H15 -77°; C2-C3-C5-O6 40°; C3-C5-N7-C8 -177°; C5-N7-C8-C9 78°	3.4
5	C1-C2-C3-N4 11°; C2-C3-N4-H15 -80°; C2-C3-C5-O6 41°; C3-C5-N7-C8 -176°; C5-N7-C8-C9 -79°	3.6

C=C[C@@H](N)C(=O)NCCl

conformer	shape	relative energy (kJ/mol)
1	C1-C2-C3-N4 12°; C2-C3-N4-H14 40°; C2-C3-C5-O6 35°; C3-C5-N7-C8 175°; C5-N7-C8-Cl9 -92°; hydrogen bond N7-H···N4 2.13 Å	0.0
2	C1-C2-C3-N4 -6°; C2-C3-N4-H14 -166°; C2-C3-C5-O6 79°; C3-C5-N7-C8 -175°; C5-N7-C8-Cl9 93°	0.2
3	C1-C2-C3-N4 129°; C2-C3-N4-H14 -167°; C2-C3-C5-O6 87°; C3-C5-N7-C8 -175°; C5-N7-C8-Cl9 90°	1.5
4	C1-C2-C3-N4 109°; C2-C3-N4-H14 49°; C2-C3-C5-O6 26°; C3-C5-N7-C8 173°; C5-N7-C8-Cl9 -89°	4.2

C=C[C@@H](N)C(=O)NCN

conformer	shape	relative energy (kJ/mol)
1	C1-C2-C3-N4 10°; C2-C3-N4-H14 -77°; C2-C3-C5-O6 43°; C3-C5-N7-C8 -176°; C5-N7-C8-N9 69°	0.0
2	C1-C2-C3-N4 10°; C2-C3-N4-H14 40°; C2-C3-C5-O6 40°; C3-C5-N7-C8 -177°; C5-N7-C8-N9 -70°	0.5
3	C1-C2-C3-N4 10°; C2-C3-N4-H14 -76°; C2-C3-C5-O6 45°; C3-C5-N7-C8 -172°; C5-N7-C8-N9 72°	6.1
4	C1-C2-C3-N4 10°; C2-C3-N4-H14 43°; C2-C3-C5-O6 33°; C3-C5-N7-C8 176°; C5-N7-C8-N9 -75°	7.0
5	C1-C2-C3-N4 -7°; C2-C3-N4-H14 -169°; C2-C3-C5-O6 73°; C3-C5-N7-C8 170°; C5-N7-C8-N9 -74°	7.3

C=C[C@@H](N)C(=O)NCSC

conformer	shape	relative energy (kJ/mol)
1	C1-C2-C3-N4 -9°; C2-C3-N4-H15 -167°; C2-C3-C5-O6 75°; C3-C5-N7-C8 169°; C5-N7-C8-S9 -103°	0.0
2	C1-C2-C3-N4 133°; C2-C3-N4-H15 -50°; C2-C3-C5-O6 84°; C3-C5-N7-C8 171°; C5-N7-C8-S9 -102°	2.9
3	C1-C2-C3-N4 129°; C2-C3-N4-H15 -48°; C2-C3-C5-O6 84°; C3-C5-N7-C8 -179°; C5-N7-C8-S9 104°	4.3
4	C1-C2-C3-N4 122°; C2-C3-N4-H15 82°; C2-C3-C5-O6 -87°; C3-C5-N7-C8 -169°; C5-N7-C8-S9 105°	7.7